# Effects of one substituent (calculated, gas phase, 298.15 K, from a machine-learned potential, ±0.5 kcal/mol)

## Addition of methanol to the carbonyl group with CO

| substituent | molecule | product | reaction enthalpy (kcal/mol) |
| --- | --- | --- | --- |
| carboxy | CC(=O)NC(=O)C(=O)C(=O)O | COC(O)(C(=O)O)C(=O)NC(C)=O | -18.6 |
| methoxymethyl | COCC(=O)C(=O)NC(C)=O | COCC(O)(OC)C(=O)NC(C)=O | -14.9 |
| H | CC(=O)NC(=O)C=O | COC(O)C(=O)NC(C)=O | -14.5 |
| isopropenyl | C=C(C)C(=O)C(=O)NC(C)=O | C=C(C)C(O)(OC)C(=O)NC(C)=O | -10.6 |
| cyclobutyl | CC(=O)NC(=O)C(=O)C1CCC1 | COC(O)(C(=O)NC(C)=O)C1CCC1 | -10.0 |
| 4-aminophenyl | CC(=O)NC(=O)C(=O)c1ccc(N)cc1 | COC(O)(C(=O)NC(C)=O)c1ccc(N)cc1 | -8.6 |

## Bond dissociation enthalpy

| substituent | molecule | product | bond dissociation enthalpy (kcal/mol) |
| --- | --- | --- | --- |
| methoxycarbonyl | COC(=O)CNc1cccc(SC)c1 | COC(=O)[CH]Nc1cccc(SC)c1 + [H] | 79.1 |
| ethynyl | C#CCNc1cccc(SC)c1 | C#C[CH]Nc1cccc(SC)c1 + [H] | 79.6 |
| cyano | CSc1cccc(NCC#N)c1 | CSc1cccc(N[CH]C#N)c1 + [H] | 81.7 |
| phenyl | CSc1cccc(NCc2ccccc2)c1 | CSc1cccc(N[CH]c2ccccc2)c1 + [H] | 81.9 |
| mercapto | CSc1cccc(NCS)c1 | CSc1cccc(N[CH]S)c1 + [H] | 89.3 |
| hydroxymethyl | CSc1cccc(NCCO)c1 | CSc1cccc(N[CH]CO)c1 + [H] | 90.0 |
| acetamido | CSc1cccc(NCNC(C)=O)c1 | CSc1cccc(N[CH]NC(C)=O)c1 + [H] | 93.8 |
| acetoxy | CSc1cccc(NCOC(C)=O)c1 | CSc1cccc(N[CH]OC(C)=O)c1 + [H] | 97.5 |

| substituent | molecule | product | bond dissociation enthalpy (kcal/mol) |
| --- | --- | --- | --- |
| tert-butyl | CC(C)(C)c1ccnc(C=O)n1 | CC(C)(C)c1[c]cnc(C=O)n1 + [H] | 113.5 |
| amino | Nc1ccnc(C=O)n1 | Nc1[c]cnc(C=O)n1 + [H] | 114.3 |
| isopropyl | CC(C)c1ccnc(C=O)n1 | CC(C)c1[c]cnc(C=O)n1 + [H] | 114.3 |
| aminomethyl | NCc1ccnc(C=O)n1 | NCc1[c]cnc(C=O)n1 + [H] | 114.5 |
| H | O=Cc1ncccn1 | O=Cc1nc[c]cn1 + [H] | 114.7 |
| ethynyl | C#Cc1ccnc(C=O)n1 | C#Cc1[c]cnc(C=O)n1 + [H] | 115.5 |
| hydroxy | O=Cc1nccc(O)n1 | O=Cc1nc[c]c(O)n1 + [H] | 116.3 |
| carbamoyl | NC(=O)c1ccnc(C=O)n1 | NC(=O)c1[c]cnc(C=O)n1 + [H] | 117.2 |